# Calculated tautomers (isolated molecules, 298.15 K, ±1.7 kJ/mol)

tautomer A	tautomer B	ΔH (A to B) (kJ/mol)	ΔG (A to B) (kJ/mol)
C#CC1=NC=CCC1=O	C#Cc1ncccc1O	-104.8	-100.5
CSCC(F)C=C(C)O	CSCC(F)CC(C)=O	-43.8	-46.1
C=C(O)CC(F)CSC	CSCC(F)CC(C)=O	-49.7	-54.9
CC(O)=NCCC#N	CC(=O)NCCC#N	-54.6	-56.4
C=C(O)NCCC#N	CC(=O)NCCC#N	-106.6	-110.3